## Isomers, calculated (gas phase, 298.15 K)

### C13H16N4O4S (±1.3 kJ/mol)

| isomer | enthalpy above the lowest of these (kJ/mol) |
| --- | --- |
| COc1cc(/C=N/O)n(CNc2cccnc2)c1S(C)(=O)=O | 0.0 |
| COc1cc(/C=N\O)n(CNc2cccnc2)c1S(C)(=O)=O | 7.3 |

### C11H13F2N (±3 kJ/mol)

| isomer | enthalpy above the lowest of these (kJ/mol) |
| --- | --- |
| CN(C)/C=C/c1cccc(C(F)F)c1 | 0.0 |
| CN(/C=C/C(F)F)Cc1ccccc1 | 1.8 |

### C11H17N3O4S (±1.2 kJ/mol)

| isomer | enthalpy above the lowest of these (kJ/mol) |
| --- | --- |
| COC(=O)[C@@H]1NCC[C@H]1CNc1nc(SC)oc1O | 0.0 |
| COC(=O)[C@@H]1NCC[C@@H]1CNc1nc(SC)oc1O | 11.5 |

### C13H26FN2O2PSSi (±1.3 kJ/mol)

| isomer | enthalpy above the lowest of these (kJ/mol) |
| --- | --- |
| CCC[P@@](C)N1[C@H](F)SC[C@@]1(C(N)=O)C(=O)C[Si](C)(C)C | 0.0 |
| CCC[P@@](C)N1[C@H](F)SC[C@]1(C(N)=O)C(=O)C[Si](C)(C)C | 2.5 |
| CCC[P@@](C)N1[C@@H](F)SC[C@]1(C(N)=O)C(=O)C[Si](C)(C)C | 2.9 |
| CCC[P@@](C)N1[C@@H](F)SC[C@@]1(C(N)=O)C(=O)C[Si](C)(C)C | 6.8 |